**Computed electron affinities of radicals (gas phase, 298.15 K, ±0.4 kcal/mol)**

radical: anion, electron affinity (kcal/mol)
- [C]#CCC(O)CN: [C-]#CCC(O)CN, 75.4
- C#CCC([O])CN: C#CCC([O-])CN, 54.8
- C#CCC(O)C[NH]: C#CCC(O)C[NH-], 34.0